# Electron affinities of radicals (calculated, isolated molecules, 298.15 K, from a machine-learned potential, ±2 kJ/mol)

{"radical": "[CH2]S(=O)(=O)c1cc(O)on1", "anion": "[CH2-]S(=O)(=O)c1cc(O)on1", "electron_affinity_kj_per_mol": 256.1}
{"radical": "[CH2]S(=O)(=O)c1cc(S)on1", "anion": "[CH2-]S(=O)(=O)c1cc(S)on1", "electron_affinity_kj_per_mol": 265.9}
{"radical": "CS(=O)(=O)c1cc([S])on1", "anion": "CS(=O)(=O)c1cc([S-])on1", "electron_affinity_kj_per_mol": 328.3}
{"radical": "CS(=O)(=O)c1cc([O])on1", "anion": "CS(=O)(=O)c1cc([O-])on1", "electron_affinity_kj_per_mol": 330.5}